# Reaction enthalpies from bond strengths (computed, isolated molecules, 298.15 K, bond dissociation enthalpies in kJ/mol, machine-learned potential, ±3 kJ/mol)

CC(=O)Nc1c[nH]c2cc(OC(C)=O)ccc12 + [H][H] → CC(=O)Nc1c[nH]c2ccccc12 + CC(=O)O: ΔH -77 kJ/mol
  broken: C-O in CC(=O)Nc1c[nH]c2cc(OC(C)=O)ccc12 418, H-H in [H][H] 435
  formed: C-H in CC(=O)Nc1c[nH]c2ccccc12 473, O-H in CC(=O)O 457

CCCC(Br)Cc1ccccc1 + Cl → ClC(Br)Cc1ccccc1 + CCC: ΔH 46 kJ/mol
  broken: C-C in CCCC(Br)Cc1ccccc1 376, Cl-H in Cl 431
  formed: C-Cl in ClC(Br)Cc1ccccc1 337, C-H in CCC 424